# Geometry (computed, gas phase, Å, at the energy minimum)

34
C13H16N3PS
N 1.715 1.757 0.010
H -1.079 -1.459 3.044
H 0.795 2.073 0.290
H 3.073 0.250 0.455
H -3.679 -1.568 -1.462
C 1.370 -0.710 -0.279
H -0.166 -0.276 4.007
C -0.309 -0.688 3.008
H 0.233 -3.248 -2.912
H -3.018 1.673 1.859
N -1.733 -2.067 -1.804
P -0.794 0.675 1.868
H 2.955 1.650 -1.665
C -0.439 -1.838 -1.438
C 1.973 1.976 -1.350
C 0.548 -2.552 -2.149
H 0.626 -1.141 2.686
H 1.997 3.691 -2.720
C 1.383 3.135 -2.026
C -2.386 -0.560 -0.056
C -2.487 0.971 2.499
C 1.999 0.422 0.516
H -3.226 -0.120 0.458
C -0.045 -0.938 -0.411
H -3.071 0.058 2.611
C 1.860 -2.330 -1.856
H 2.651 -2.869 -2.359
N 2.266 -1.394 -0.964
C -1.094 -0.333 0.362
H -2.374 1.437 3.478
H 1.723 0.412 1.567
H 0.697 3.738 -1.444
S 0.690 1.581 -2.673
C -2.654 -1.408 -1.149

Structure: CP(C)c1ccnc2ccnc(CN[C@@H]3CS3)c12

22
C6H10BN2O2P
C -0.926 -0.758 2.541
H 1.664 -1.839 0.047
C -0.381 0.435 0.038
H 0.023 -2.430 0.412
O 2.290 1.271 -2.626
H 1.312 -2.535 1.628
C -1.744 0.688 0.047
N -1.655 1.591 -2.175
C 0.905 -1.933 0.816
H -2.365 0.448 0.897
C 0.299 0.834 -1.138
H 3.636 0.343 -0.847
H 1.522 1.585 -3.123
O 2.729 0.270 -0.539
P 0.498 -0.270 1.489
H -1.411 0.117 2.970
C -2.329 1.263 -1.077
H -1.664 -1.366 2.015
H -0.521 -1.344 3.366
H -3.389 1.470 -1.112
N -0.346 1.377 -2.185
B 1.854 0.782 -1.444

Structure: CP(C)c1ccnnc1B(O)O